**Computed enthalpies of homolysis (gas phase, 298.15 K, some bonds left out, ±0.5 kcal/mol)**

CN(C)CC(N)N=O

bond: radicals formed, enthalpy of homolysis (kcal/mol)
- C-H: CN(C)[CH]C(N)N=O + [H], 92.7
- C-H: [CH2]N(C)CC(N)N=O + [H], 92.5
- C-N: [CH3] + C[N]CC(N)N=O, 77.3
- C-H: CN(C)C[C](N)N=O + [H], 63.9
- C-N: CN(C)C[CH]N=O + [NH2], 61.1
- C-C: [CH2]N(C)C + N[CH]N=O, 50.4
- C-N: CN(C)C[CH]N + [N]=O, 35.0

OB(O)CC(Cl)c1ccccc1

- B-O: [OH] + O[B]CC(Cl)c1ccccc1, 150.0
- O-H: [O]B(O)CC(Cl)c1ccccc1 + [H], 115.2
- C-H: OB(O)CC(Cl)c1cc[c]cc1 + [H], 113.6
- C-H: OB(O)CC(Cl)c1c[c]ccc1 + [H], 113.3
- C-H: OB(O)CC(Cl)c1[c]cccc1 + [H], 113.0
- C-B: O[B]O + [CH2]C(Cl)c1ccccc1, 104.5
- C-C: OB(O)C[CH]Cl + [c]1ccccc1, 99.4
- C-H: OB(O)[CH]C(Cl)c1ccccc1 + [H], 96.3
- C-H: OB(O)C[C](Cl)c1ccccc1 + [H], 85.4
- C-C: [CH2]B(O)O + Cl[CH]c1ccccc1, 73.5
- C-Cl: OB(O)C[CH]c1ccccc1 + [Cl], 71.6

C#Cc1cccc(C(=O)CC)c1

- C-C: [C]#C + CCC(=O)c1c[c]ccc1, 139.5
- C-H: [C]#Cc1cccc(C(=O)CC)c1 + [H], 131.1
- C-H: C#Cc1[c]ccc(C(=O)CC)c1 + [H], 114.1
- C-H: C#Cc1[c]c(C(=O)CC)ccc1 + [H], 112.9
- C-H: C#Cc1c[c]cc(C(=O)CC)c1 + [H], 112.9
- C-H: C#Cc1cc[c]c(C(=O)CC)c1 + [H], 112.3
- C-H: C#Cc1cccc(C(=O)C[CH2])c1 + [H], 101.8
- C-C: C#Cc1c[c]ccc1 + CC[C]=O, 97.9
- C-H: C#Cc1cccc(C(=O)[CH]C)c1 + [H], 91.5
- C-C: C#Cc1cccc(C([CH2])=O)c1 + [CH3], 84.8
- C-C: C#Cc1cccc([C]=O)c1 + [CH2]C, 84.5